## Calculated isomers (gas phase, 298.15 K, from a machine-learned potential, ±0.9 kJ/mol)

### C13H23NS

isomer	enthalpy above the lowest of these (kJ/mol)
C1CCS[C@@H]2CCC[C@H]3CNC[C@@]32CC1	39
C1CCS[C@@H]2CCC[C@@H]3CNC[C@]32CC1	17
C1CCS[C@@H]2CCC[C@@H]3CNC[C@@]32CC1	2
C1CCS[C@@H]2CCC[C@H]3CNC[C@]32CC1	0

### C7H16SSi

isomer	enthalpy above the lowest of these (kJ/mol)
CS[C@@H]1C[C@@H]1[Si](C)(C)C	4
CS[C@@H]1C[C@H]1[Si](C)(C)C	0